Bond dissociation enthalpies of CN(C)C(=O)c1nnnc(C#Cc2nnc(NO)s2)c1C#CCl (computed, gas phase, 298.15 K, ±0.8 kcal/mol)

bond: radicals formed, bond dissociation enthalpy (kcal/mol)
- N-O: CN(C)C(=O)c1nnnc(C#Cc2nnc([NH])s2)c1C#CCl + [OH], 48.0
- O-H: CN(C)C(=O)c1nnnc(C#Cc2nnc(N[O])s2)c1C#CCl + [H], 74.7
- N-H: CN(C)C(=O)c1nnnc(C#Cc2nnc([N]O)s2)c1C#CCl + [H], 77.6
- C-N: CN(C)C(=O)c1nnnc(C#Cc2nn[c]s2)c1C#CCl + [NH]O, 87.1
- C-N: [CH3] + C[N]C(=O)c1nnnc(C#Cc2nnc(NO)s2)c1C#CCl, 90.8
- C-C: CN(C)[C]=O + ONc1nnc(C#Cc2nnn[c]c2C#CCl)s1, 92.6
- C-N: C[N]C + O=[C]c1nnnc(C#Cc2nnc(NO)s2)c1C#CCl, 93.9
- C-H: [CH2]N(C)C(=O)c1nnnc(C#Cc2nnc(NO)s2)c1C#CCl + [H], 94.1
- C-Cl: [C]#Cc1c(C#Cc2nnc(NO)s2)nnnc1C(=O)N(C)C + [Cl], 111.5
- C-C: CN(C)C(=O)c1nnn[c]c1C#CCl + [C]#Cc1nnc(NO)s1, 132.6
- C-C: CN(C)C(=O)c1[c]c(C#Cc2nnc(NO)s2)nnn1 + [C]#CCl, 138.9
- C-C: [C]#Cc1nnnc(C(=O)N(C)C)c1C#CCl + ONc1nn[c]s1, 140.7